Relaxed molecules, calculated positions (Å). Atoms in the order of the SMILES, hydrogens last

**O=C(Br)/C=C/[C@@H](O)CF**

atom	x (Å)	y (Å)	z (Å)
O1	2.78	-2.64	-0.42
C2	2.28	-1.72	0.13
Br3	2.97	-1.18	1.90
C4	1.16	-0.93	-0.39
C5	0.59	0.10	0.24
C6	-0.56	0.87	-0.32
O7	-0.87	0.40	-1.61
C8	-1.76	0.75	0.60
F9	-2.78	1.52	0.06
H10	0.82	-1.24	-1.37
H11	0.95	0.41	1.21
H12	-0.27	1.93	-0.36
H13	-1.65	0.87	-1.91
H14	-2.10	-0.28	0.64
H15	-1.54	1.12	1.60

**CN(C)[C@H]1CC[C@H](CF)CC1**

atom	x (Å)	y (Å)	z (Å)
C1	-0.33	2.72	-1.51
N2	0.70	1.80	-1.04
C3	1.67	1.61	-2.11
C4	0.13	0.53	-0.59
C5	1.23	-0.40	-0.07
C6	0.67	-1.71	0.48
C7	-0.35	-1.46	1.58
C8	-0.89	-2.78	2.08
F9	-1.78	-2.58	3.13
C10	-1.46	-0.56	1.05
C11	-0.91	0.75	0.50
H12	-0.95	2.28	-2.31
H13	-0.97	3.03	-0.70
H14	0.15	3.61	-1.92
H15	2.55	1.08	-1.76
H16	1.25	1.06	-2.97
H17	2.00	2.58	-2.47
H18	-0.37	0.03	-1.45
H19	1.78	0.13	0.71
H20	1.94	-0.64	-0.86
H21	1.49	-2.32	0.85
H22	0.20	-2.27	-0.33
H23	0.14	-0.96	2.42
H24	-1.43	-3.31	1.29
H25	-0.09	-3.42	2.46
H26	-2.19	-0.36	1.83
H27	-1.99	-1.10	0.25
H28	-0.44	1.32	1.31
H29	-1.74	1.34	0.13